Reaction enthalpies from bond strengths, calculated (isolated molecules, 298.15 K, bond dissociation enthalpies in kJ/mol, ±3 kJ/mol):

COc1cccc(C(=O)OCOC(C)=O)c1 + hydrogen chloride (Cl) -> COc1cc(C(=O)OCOC(C)=O)ccc1Cl + hydrogen ([H][H]); broken C-H in COc1cccc(C(=O)OCOC(C)=O)c1 474.1, Cl-H in hydrogen chloride (Cl) 431.1; formed C-Cl in COc1cc(C(=O)OCOC(C)=O)ccc1Cl 400.8, H-H in hydrogen ([H][H]) 435.4; ΔH 905.2 - 836.2 = 69.0 kJ/mol

COc1cccc(C(=O)OC[N+](=O)[O-])c1 + methane (C) -> CC[N+](=O)[O-] + COc1cccc(C(=O)O)c1; broken C-O in COc1cccc(C(=O)OC[N+](=O)[O-])c1 365.8, C-H in methane (C) 438.0; formed C-C in CC[N+](=O)[O-] 381.0, O-H in COc1cccc(C(=O)O)c1 458.1; ΔH 803.8 - 839.1 = -35.3 kJ/mol